# Dissociation curves (computed, isolated molecules, molecules kept rigid in the shapes that they have in contact, zero with the same shapes far apart, ±0.004 eV)

## N[C@@H]1CCN=N1 and NC=O, N···H

distance (Å): interaction energy (eV)
1.71: -0.138
1.91: -0.268
2.11: -0.296
2.31: -0.281
2.51: -0.250
2.81: -0.199
3.11: -0.156
3.61: -0.106
4.11: -0.074
5.11: -0.040
6.11: -0.024
8.11: -0.012

## c1cc[nH+]cc1 and C, H···C

1.83: -0.061
2.03: -0.166
2.23: -0.189
2.43: -0.177
2.63: -0.153
2.93: -0.116
3.23: -0.086
3.73: -0.053
4.23: -0.034
5.23: -0.016
6.23: -0.008
8.23: -0.003

## O=CCC1CC1 and c1cnc[nH]1, O···H

1.55: -0.178
1.75: -0.344
1.95: -0.381
2.15: -0.361
2.35: -0.322
2.65: -0.259
2.95: -0.203
3.45: -0.134
3.95: -0.088
4.95: -0.040
5.95: -0.021
7.95: -0.008